Reaction enthalpies from bond strengths, calculated (isolated molecules, 298.15 K, bond dissociation enthalpies in kcal/mol, machine-learned potential, ±0.5 kcal/mol)

CC#CCC(=NC)C(=O)O + Cl → O=C(O)Cl + CC#CCC=NC
Broken: C-C in CC#CCC(=NC)C(=O)O 90.8, Cl-H in Cl 103.0
Formed: C-Cl in O=C(O)Cl 84.1, C-H in CC#CCC=NC 98.3
ΔH = 193.8 - 182.4 = 11.4 kcal/mol